Effects of one substituent (calculated, gas phase, 298.15 K, ±2 kJ/mol)

Bond dissociation enthalpy

substituent	molecule	product	bond dissociation enthalpy (kJ/mol)
methylsulfonyl	CCN1CCN(S(C)(=O)=O)CC1	CCN1[CH]CN(S(C)(=O)=O)CC1 + [H]	391.6
amino	CCN1CCN(N)CC1	CCN1[CH]CN(N)CC1 + [H]	388.6
chloro	CCN1CCN(Cl)CC1	CCN1[CH]CN(Cl)CC1 + [H]	388.9
H	CCN1CCNCC1	CCN1[CH]CNCC1 + [H]	387.8
fluoro	CCN1CCN(F)CC1	CCN1[CH]CN(F)CC1 + [H]	389.3
phenyl	CCN1CCN(c2ccccc2)CC1	CCN1[CH]CN(c2ccccc2)CC1 + [H]	390.0
tert-butyl	CCN1CCN(C(C)(C)C)CC1	CCN1[CH]CN(C(C)(C)C)CC1 + [H]	389.9
hydroxymethyl	CCN1CCN(CO)CC1	CCN1[CH]CN(CO)CC1 + [H]	389.5
methoxy	CCN1CCN(OC)CC1	CCN1[CH]CN(OC)CC1 + [H]	389.4
ethyl	CCN1CCN(CC)CC1	CCN1[CH]CN(CC)CC1 + [H]	389.3
mercapto	CCN1CCN(S)CC1	CCN1[CH]CN(S)CC1 + [H]	389.4
dimethylamino	CCN1CCN(N(C)C)CC1	CCN1[CH]CN(N(C)C)CC1 + [H]	390.7
trifluoromethyl	CCN1CCN(C(F)(F)F)CC1	CCN1[CH]CN(C(F)(F)F)CC1 + [H]	390.8
isopropyl	CCN1CCN(C(C)C)CC1	CCN1[CH]CN(C(C)C)CC1 + [H]	389.7
cyano	CCN1CCN(C#N)CC1	CCN1[CH]CN(C#N)CC1 + [H]	389.4
nitro	CCN1CCN([N+](=O)[O-])CC1	CCN1[CH]CN([N+](=O)[O-])CC1 + [H]	390.6
acetamido	CCN1CCN(NC(C)=O)CC1	CCN1[CH]CN(NC(C)=O)CC1 + [H]	389.0
cyclopropyl	CCN1CCN(C2CC2)CC1	CCN1[CH]CN(C2CC2)CC1 + [H]	389.8
carboxy	CCN1CCN(C(=O)O)CC1	CCN1[CH]CN(C(=O)O)CC1 + [H]	389.8
acetyl	CCN1CCN(C(C)=O)CC1	CCN1[CH]CN(C(C)=O)CC1 + [H]	388.3
methylthio	CCN1CCN(SC)CC1	CCN1[CH]CN(SC)CC1 + [H]	391.1
bromo	CCN1CCN(Br)CC1	CCN1[CH]CN(Br)CC1 + [H]	388.6
hydroxy	CCN1CCN(O)CC1	CCN1[CH]CN(O)CC1 + [H]	388.9
ethynyl	C#CN1CCN(CC)CC1	C#CN1C[CH]N(CC)CC1 + [H]	389.0
methyl	CCN1CCN(C)CC1	CCN1[CH]CN(C)CC1 + [H]	389.7
methoxycarbonyl	CCN1CCN(C(=O)OC)CC1	CCN1[CH]CN(C(=O)OC)CC1 + [H]	389.7
vinyl	C=CN1CCN(CC)CC1	C=CN1C[CH]N(CC)CC1 + [H]	389.7
aminomethyl	CCN1CCN(CN)CC1	CCN1[CH]CN(CN)CC1 + [H]	390.1
formyl	CCN1CCN(C=O)CC1	CCN1[CH]CN(C=O)CC1 + [H]	389.6
benzyl	CCN1CCN(Cc2ccccc2)CC1	CCN1[CH]CN(Cc2ccccc2)CC1 + [H]	389.2
carbamoyl	CCN1CCN(C(N)=O)CC1	CCN1[CH]CN(C(N)=O)CC1 + [H]	387.3

Deprotonation enthalpy

substituent	molecule	product	deprotonation enthalpy (kJ/mol)
bromo	OCc1cc(Br)n[nH]1	OCc1cc(Br)n[n-]1	1408.3
hydroxy	OCc1cc(O)n[nH]1	OCc1cc(O)n[n-]1	1441.5
isopropyl	CC(C)c1cc(CO)[nH]n1	CC(C)c1cc(CO)[n-]n1	1449.2
methoxycarbonyl	COC(=O)c1cc(CO)[nH]n1	COC(=O)c1cc(CO)[n-]n1	1408.1
methoxy	COc1cc(CO)[nH]n1	COc1cc(CO)[n-]n1	1446.7
ethynyl	C#Cc1cc(CO)[nH]n1	C#Cc1cc(CO)[n-]n1	1416.7
benzyl	OCc1cc(Cc2ccccc2)n[nH]1	OCc1cc(Cc2ccccc2)n[n-]1	1436.6
tert-butyl	CC(C)(C)c1cc(CO)[nH]n1	CC(C)(C)c1cc(CO)[n-]n1	1444.6
vinyl	C=Cc1cc(CO)[nH]n1	C=Cc1cc(CO)[n-]n1	1432.6
dimethylamino	CN(C)c1cc(CO)[nH]n1	CN(C)c1cc(CO)[n-]n1	1452.2
methyl	Cc1cc(CO)[nH]n1	Cc1cc(CO)[n-]n1	1454.2
ethyl	CCc1cc(CO)[nH]n1	CCc1cc(CO)[n-]n1	1451.2
methylthio	CSc1cc(CO)[nH]n1	CSc1cc(CO)[n-]n1	1428.0
nitro	O=[N+]([O-])c1cc(CO)[nH]n1	O=[N+]([O-])c1cc(CO)[n-]n1	1366.2
acetyl	CC(=O)c1cc(CO)[nH]n1	CC(=O)c1cc(CO)[n-]n1	1402.0
chloro	OCc1cc(Cl)n[nH]1	OCc1cc(Cl)n[n-]1	1412.4
H	OCc1ccn[nH]1	OCc1ccn[n-]1	1449.7
aminomethyl	NCc1cc(CO)[nH]n1	NCc1cc(CO)[n-]n1	1437.3
acetoxy	CC(=O)Oc1cc(CO)[nH]n1	CC(=O)Oc1cc(CO)[n-]n1	1409.8
phenyl	OCc1cc(-c2ccccc2)n[nH]1	OCc1cc(-c2ccccc2)n[n-]1	1423.1
acetamido	CC(=O)Nc1cc(CO)[nH]n1	CC(=O)Nc1cc(CO)[n-]n1	1417.6
cyano	N#Cc1cc(CO)[nH]n1	N#Cc1cc(CO)[n-]n1	1376.0
methylsulfonyl	CS(=O)(=O)c1cc(CO)[nH]n1	CS(=O)(=O)c1cc(CO)[n-]n1	1373.4
cyclopropyl	OCc1cc(C2CC2)n[nH]1	OCc1cc(C2CC2)n[n-]1	1447.2
fluoro	OCc1cc(F)n[nH]1	OCc1cc(F)n[n-]1	1423.7
formyl	O=Cc1cc(CO)[nH]n1	O=Cc1cc(CO)[n-]n1	1393.6
carbamoyl	NC(=O)c1cc(CO)[nH]n1	NC(=O)c1cc(CO)[n-]n1	1402.7
amino	Nc1cc(CO)[nH]n1	Nc1cc(CO)[n-]n1	1455.0
trifluoromethyl	OCc1cc(C(F)(F)F)n[nH]1	OCc1cc(C(F)(F)F)n[n-]1	1395.3
carboxy	O=C(O)c1cc(CO)[nH]n1	O=C(O)c1cc(CO)[n-]n1	1371.4
mercapto	OCc1cc(S)n[nH]1	OCc1cc(S)n[n-]1	1422.1

Oxime formation with NO

substituent	molecule	product	reaction enthalpy (kJ/mol)
4-nitrophenyl	O=C(CB(O)O)c1ccc([N+](=O)[O-])cc1	O=[N+]([O-])c1ccc(C(CB(O)O)=NO)cc1 + O	-46.3
methyl	CC(=O)CB(O)O	CC(CB(O)O)=NO + O	-42.4
2-hydroxyethyl	O=C(CCO)CB(O)O	OCCC(CB(O)O)=NO + O	-45.9
vinyl	C=CC(=O)CB(O)O	C=CC(CB(O)O)=NO + O	-48.6
carboxymethyl	O=C(O)CC(=O)CB(O)O	O=C(O)CC(CB(O)O)=NO + O	-53.2
chloromethyl	O=C(CCl)CB(O)O	ON=C(CCl)CB(O)O + O	-49.1
H	O=CCB(O)O	ON=CCB(O)O + O	-52.0
cyanomethyl	N#CCC(=O)CB(O)O	N#CCC(CB(O)O)=NO + O	-46.6